Computed conformers of C[C@H]1C=C[C@@H](CC#N)C=C1 (isolated molecules, atoms numbered as in the SMILES, hydrogens last, ±0.4 kJ/mol):

| conformer | shape | ΔE (kJ/mol) |
| --- | --- | --- |
| 1 | C4-C5-C6-C7 62° | 0.0 |
| 2 | C4-C5-C6-C7 -175° | 1.0 |